## Computed electron affinities of radicals (isolated molecules, 298.15 K, ±2 kJ/mol)

| radical | anion | electron affinity (kJ/mol) |
| --- | --- | --- |
| CSCNC(=O)[CH]N | CSCNC(=O)[CH-]N | 104.5 |
| N#CCCNC(=O)[CH]N | N#CCCNC(=O)[CH-]N | 114.0 |
| N#CCNC(=O)[C](N)N | N#CCNC(=O)[C-](N)N | 119.7 |
| CSCNC(=O)[C](N)S | CSCNC(=O)[C-](N)S | 143.3 |
| N[C](Cl)C(=O)NCO | N[C-](Cl)C(=O)NCO | 145.6 |
| N#C[CH]NC(=O)C(N)N | N#C[CH-]NC(=O)C(N)N | 145.9 |
| N[C](Cl)C(=O)NCS | N[C-](Cl)C(=O)NCS | 147.2 |
| N[C](CO)C(=O)NCF | N[C-](CO)C(=O)NCF | 150.8 |
| N#CCNC(=O)[C](N)S | N#CCNC(=O)[C-](N)S | 161.2 |
| N#C[CH]NC(=O)C(N)S | N#C[CH-]NC(=O)C(N)S | 164.6 |
| N[C](Br)C(=O)NCF | N[C-](Br)C(=O)NCF | 181.5 |
| N#C[CH]CNC(=O)CN | N#C[CH-]CNC(=O)CN | 184.3 |
| N[C](C=O)C(=O)NCS | N[C-](C=O)C(=O)NCS | 230.3 |
| N#C[C](N)C(=O)NCF | N#C[C-](N)C(=O)NCF | 236.6 |
| N#CC([NH])C(=O)NCF | N#CC([NH-])C(=O)NCF | 246.2 |
| NC(C=O)C(=O)NC[S] | NC(C=O)C(=O)NC[S-] | 250.1 |
| NC(Cl)C(=O)NC[O] | NC(Cl)C(=O)NC[O-] | 263.2 |
| NC(Cl)C(=O)NC[S] | NC(Cl)C(=O)NC[S-] | 263.6 |
| NC(Br)C(=O)NC[O] | NC(Br)C(=O)NC[O-] | 269.3 |
| CSCNC(=O)C(N)[S] | CSCNC(=O)C(N)[S-] | 280.8 |
| CSC[N]C(=O)CN | CSC[N-]C(=O)CN | 291.6 |
| N#CCNC(=O)C(N)[S] | N#CCNC(=O)C(N)[S-] | 296.4 |
| N#CCC[N]C(=O)CN | N#CCC[N-]C(=O)CN | 320.8 |
| CSC[N]C(=O)C(N)S | CSC[N-]C(=O)C(N)S | 327.4 |
| NC(CO)C(=O)[N]CF | NC(CO)C(=O)[N-]CF | 336.3 |
| NC(C=O)C(=O)[N]CS | NC(C=O)C(=O)[N-]CS | 337.3 |
| NC(Cl)C(=O)[N]CO | NC(Cl)C(=O)[N-]CO | 337.7 |
| NC(Cl)C(=O)[N]CS | NC(Cl)C(=O)[N-]CS | 338.0 |
| NC(Br)C(=O)[N]CF | NC(Br)C(=O)[N-]CF | 343.4 |
| NC(Br)C(=O)[N]CO | NC(Br)C(=O)[N-]CO | 346.0 |
| N#CC[N]C(=O)C(N)N | N#CC[N-]C(=O)C(N)N | 355.0 |
| N#CC[N]C(=O)C(N)S | N#CC[N-]C(=O)C(N)S | 358.9 |
| N#CC(N)C(=O)[N]CF | N#CC(N)C(=O)[N-]CF | 366.9 |